# Conformers, calculated (isolated molecules, atoms numbered as in the SMILES, hydrogens last, ±0.4 kJ/mol)

## COCC#CP(C)C

conformer	shape	relative energy (kJ/mol)
1	C1-O2-C3-C4 66°	0.0
2	C1-O2-C3-C4 64°	0.4
3	C1-O2-C3-C4 -180°	4.5

## FCc1cccc(S)c1

conformer	shape	relative energy (kJ/mol)
1	F1-C2-C3-C4 -176°; C6-C7-S8-H15 179°	0.0
2	F1-C2-C3-C4 -174°; C6-C7-S8-H15 0°	0.6
3	F1-C2-C3-C4 4°; C6-C7-S8-H15 -2°	0.8
4	F1-C2-C3-C4 8°; C6-C7-S8-H15 179°	1.2